Deprotonation enthalpies, calculated (isolated molecules, 298.15 K, ±0.03 eV):

COC(=O)c1sc(C(N)(F)F)nc1S(=O)(=O)c1cncnn1:

ion formed: atom; deprotonation enthalpy (eV)
COC(=O)c1sc(C([NH-])(F)F)nc1S(=O)(=O)c1cncnn1: N; 14.921

COC(=O)n1ccnc1N:

COC(=O)n1ccnc1[NH-]: N; 15.550